Conformers (calculated, gas phase, atoms numbered as in the SMILES, hydrogens last, machine-learned potential, ±0.4 kJ/mol):

CCO[C@@H]1C[C@@H](Oc2ccncc2)[C@]([C@H](N)C(F)F)(C(C)(C)C)C1

conformer,shape,energy above the lowest (kJ/mol)
1,C1-C2-O3-C4 -77°; C2-O3-C4-C5 -110°; C5-C6-O7-C8 -81°; C6-O7-C8-C9 -175°; C6-C14-C15-N16 74°,0.0
2,C1-C2-O3-C4 78°; C2-O3-C4-C5 -171°; C5-C6-O7-C8 -78°; C6-O7-C8-C9 3°; C6-C14-C15-N16 54°,7.3
3,C1-C2-O3-C4 177°; C2-O3-C4-C5 -173°; C5-C6-O7-C8 -80°; C6-O7-C8-C9 0°; C6-C14-C15-N16 -53°,10.4
4,C1-C2-O3-C4 68°; C2-O3-C4-C5 -103°; C5-C6-O7-C8 -83°; C6-O7-C8-C9 0°; C6-C14-C15-N16 90°,11.4
5,C1-C2-O3-C4 178°; C2-O3-C4-C5 -171°; C5-C6-O7-C8 -81°; C6-O7-C8-C9 -177°; C6-C14-C15-N16 164°,13.5

CCO[C@@H]1C[C@H](Oc2cnccn2)[C@@](NC)(N(C)c2nccs2)C1

conformer,shape,energy above the lowest (kJ/mol)
1,C1-C2-O3-C4 -180°; C2-O3-C4-C5 -77°; C5-C6-O7-C8 79°; C6-O7-C8-C9 -179°; C6-C14-N15-C16 176°; hydrogen bond N15-H···N20 2.21 Å,0.0
2,C1-C2-O3-C4 176°; C2-O3-C4-C5 -174°; C5-C6-O7-C8 82°; C6-O7-C8-C9 -177°; C6-C14-N15-C16 59°,4.7
3,C1-C2-O3-C4 -79°; C2-O3-C4-C5 -76°; C5-C6-O7-C8 155°; C6-O7-C8-C9 166°; C6-C14-N15-C16 83°,7.4
4,C1-C2-O3-C4 -80°; C2-O3-C4-C5 -159°; C5-C6-O7-C8 157°; C6-O7-C8-C9 175°; C6-C14-N15-C16 177°; hydrogen bond N15-H···N20 2.24 Å,8.8
5,C1-C2-O3-C4 177°; C2-O3-C4-C5 -173°; C5-C6-O7-C8 122°; C6-O7-C8-C9 -179°; C6-C14-N15-C16 65°,9.1